# Bonds broken and formed (computed, isolated molecules, 298.15 K, bond dissociation enthalpies in kcal/mol, machine-learned potential, ±0.5 kcal/mol)

Brc1cc(Br)[nH]n1 + hydrogen bromide (Br) → bromine (BrBr) + Brc1ccn[nH]1
Broken: Br-C in Brc1cc(Br)[nH]n1 84.3, Br-H in hydrogen bromide (Br) 87.2
Formed: Br-Br in bromine (BrBr) 46.0, C-H in Brc1ccn[nH]1 117.2
ΔH = 171.5 - 163.2 = 8.3 kcal/mol

C[N+](C)([O-])CCCC(=O)O + chloromethane (CCl) → methane (C) + C[N+](C)([O-])C(Cl)CCC(=O)O
Broken: H-C in C[N+](C)([O-])CCCC(=O)O 100.5, C-Cl in chloromethane (CCl) 83.6
Formed: H-C in methane (C) 104.7, C-Cl in C[N+](C)([O-])C(Cl)CCC(=O)O 82.4
ΔH = 184.1 - 187.1 = -3.0 kcal/mol

NS(=O)(=O)Cc1ccccc1 + hydrogen sulfide (S) → NS(=O)(=O)CS + benzene (c1ccccc1)
Broken: C-C in NS(=O)(=O)Cc1ccccc1 106.0, S-H in hydrogen sulfide (S) 90.9
Formed: C-S in NS(=O)(=O)CS 76.3, C-H in benzene (c1ccccc1) 112.6
ΔH = 196.9 - 188.9 = 8.0 kcal/mol